## Reaction thermochemistry, computed (gas phase, 298.15 K, ±3 kJ/mol)

| reaction | type | reaction enthalpy (kJ/mol) |
| --- | --- | --- |
| NCN=CC=O + [H][H] ⇌ NCN=CCO | reverse of the loss of hydrogen from the alcohol | -85 |
| NCN=CC(O)Cl + Cl ⇌ NCN=CCO + ClCl | reverse of the chlorination of a saturated carbon | 136 |
| Clc1cnoc1Br + Cl ⇌ Brc1ccno1 + ClCl | reverse of the chlorination of the aromatic ring | 100 |
| O=[N+]([O-])c1cc(Br)on1 + O ⇌ Brc1ccno1 + O[N+](=O)[O-] | reverse of the nitration of the aromatic ring with nitric acid | 86 |
| CN(C(N)=O)c1nnno1 ⇌ CN(C#N)c1nnno1 + O | reverse of the addition of water to the C≡N bond | 162 |
| N#CN(CCl)c1nnno1 + Cl ⇌ CN(C#N)c1nnno1 + ClCl | reverse of the chlorination of a saturated carbon | 106 |
| O=C(O)C(O)C[SiH3] + [H][H] ⇌ OC(O)C(O)C[SiH3] | reverse of the loss of hydrogen from the alcohol | -22 |
| OC(C[SiH3])C(O)(O)Cl + Cl ⇌ OC(O)C(O)C[SiH3] + ClCl | reverse of the chlorination of a saturated carbon | 141 |
| CN(C)CC(=O)C(Cl)C=O + Cl ⇌ CN(C)CC(=O)CC=O + ClCl | reverse of the chlorination of a saturated carbon | 109 |
| CCC=O + CN(C)CC=O ⇌ CN(C)CC(=O)CC=O + C | reverse of the exchange of groups with methane | -37 |
| NNc1nnc([N+](=O)[O-])nc1S + O ⇌ NNc1nncnc1S + O[N+](=O)[O-] | reverse of the nitration of the aromatic ring with nitric acid | 95 |
| NNc1nnc(Cl)nc1S + Cl ⇌ NNc1nncnc1S + ClCl | reverse of the chlorination of the aromatic ring | 116 |